**Conformers (calculated, gas phase, atoms numbered as in the SMILES, hydrogens last, ±0.004 eV)**

COC(=O)[C@](C)(Br)[C@@H]1C[C@](CO)(OC(F)(F)F)[C@H]1C(N)=O:

conformer: shape, ΔE (eV)
1: C1-O2-C3-O4 -2°; O2-C3-C5-C6 23°; C3-C5-C8-C9 170°; C9-C10-C11-O12 43°; C10-C11-O12-H33 76°; hydrogen bond O12-H···O21 1.85 Å, 0.000
2: C1-O2-C3-O4 1°; O2-C3-C5-C6 157°; C3-C5-C8-C9 68°; C9-C10-C11-O12 48°; C10-C11-O12-H33 80°; hydrogen bond O12-H···O21 1.87 Å, 0.045
3: C1-O2-C3-O4 2°; O2-C3-C5-C6 -170°; C3-C5-C8-C9 -68°; C9-C10-C11-O12 43°; C10-C11-O12-H33 76°; hydrogen bond O12-H···O21 1.84 Å, 0.080
4: C1-O2-C3-O4 1°; O2-C3-C5-C6 152°; C3-C5-C8-C9 57°; C9-C10-C11-O12 169°; C10-C11-O12-H33 -85°; hydrogen bond O12-H···O21 2.01 Å, 0.127
5: C1-O2-C3-O4 -3°; O2-C3-C5-C6 30°; C3-C5-C8-C9 172°; C9-C10-C11-O12 163°; C10-C11-O12-H33 -82°; hydrogen bond O12-H···O21 1.99 Å, 0.133

COC(=O)C(C)(C)c1cncn1[C@H](CO)O[C@H]1Cc2nsnc2N1:

1: C1-O2-C3-O4 2°; O2-C3-C5-C6 -61°; C3-C5-C8-C9 -150°; C11-N12-C13-C14 58°; N12-C13-C14-O15 170°; hydrogen bond N24-H···O4 2.26 Å, 0.000
2: C1-O2-C3-O4 -2°; O2-C3-C5-C6 44°; C3-C5-C8-C9 122°; C11-N12-C13-C14 71°; N12-C13-C14-O15 -69°, 0.124
3: C1-O2-C3-O4 -1°; O2-C3-C5-C6 -55°; C3-C5-C8-C9 -128°; C11-N12-C13-C14 69°; N12-C13-C14-O15 -69°, 0.146
4: C1-O2-C3-O4 -2°; O2-C3-C5-C6 -72°; C3-C5-C8-C9 121°; C11-N12-C13-C14 74°; N12-C13-C14-O15 -63°, 0.245
5: C1-O2-C3-O4 3°; O2-C3-C5-C6 87°; C3-C5-C8-C9 -145°; C11-N12-C13-C14 -5°; N12-C13-C14-O15 -68°, 0.285

COC(=O)C(C)(C)c1cncn1[C@H](CO)O[C@@H]1Cc2nsnc2N1:

1: C1-O2-C3-O4 3°; O2-C3-C5-C6 17°; C3-C5-C8-C9 142°; C11-N12-C13-C14 -77°; N12-C13-C14-O15 174°, 0.000
2: C1-O2-C3-O4 -3°; O2-C3-C5-C6 122°; C3-C5-C8-C9 -131°; C11-N12-C13-C14 -121°; N12-C13-C14-O15 165°; hydrogen bond N24-H···O4 2.15 Å, 0.012
3: C1-O2-C3-O4 0°; O2-C3-C5-C6 -161°; C3-C5-C8-C9 -126°; C11-N12-C13-C14 81°; N12-C13-C14-O15 158°; hydrogen bond O15-H···O4 2.16 Å, 0.069
4: C1-O2-C3-O4 2°; O2-C3-C5-C6 -31°; C3-C5-C8-C9 -112°; C11-N12-C13-C14 -86°; N12-C13-C14-O15 172°, 0.104
5: C1-O2-C3-O4 4°; O2-C3-C5-C6 -31°; C3-C5-C8-C9 -141°; C11-N12-C13-C14 -8°; N12-C13-C14-O15 -65°, 0.105

COC(=O)[C@](C)(CN)C[P@](CCl)c1nc(Cl)no1:

1: C1-O2-C3-O4 3°; O2-C3-C5-C6 -24°; C3-C5-C7-N8 -170°; C5-C7-N8-H27 -148°; C3-C5-C9-P10 68°, 0.000
2: C1-O2-C3-O4 0°; O2-C3-C5-C6 79°; C3-C5-C7-N8 -175°; C5-C7-N8-H27 -83°; C3-C5-C9-P10 65°, 0.044
3: C1-O2-C3-O4 -2°; O2-C3-C5-C6 -169°; C3-C5-C7-N8 57°; C5-C7-N8-H27 -60°; C3-C5-C9-P10 -58°, 0.046
4: C1-O2-C3-O4 -3°; O2-C3-C5-C6 59°; C3-C5-C7-N8 -54°; C5-C7-N8-H27 167°; C3-C5-C9-P10 -69°, 0.047
5: C1-O2-C3-O4 0°; O2-C3-C5-C6 22°; C3-C5-C7-N8 -180°; C5-C7-N8-H27 -73°; C3-C5-C9-P10 179°, 0.049

COC(=O)[C@](C)(CN)C[P@@](CCl)c1nc(Cl)no1:

1: C1-O2-C3-O4 -2°; O2-C3-C5-C6 150°; C3-C5-C7-N8 56°; C5-C7-N8-H27 -86°; C3-C5-C9-P10 -70°, 0.000
2: C1-O2-C3-O4 0°; O2-C3-C5-C6 -67°; C3-C5-C7-N8 -66°; C5-C7-N8-H27 -166°; C3-C5-C9-P10 175°, 0.002
3: C1-O2-C3-O4 0°; O2-C3-C5-C6 57°; C3-C5-C7-N8 -177°; C5-C7-N8-H27 61°; C3-C5-C9-P10 -56°, 0.007
4: C1-O2-C3-O4 1°; O2-C3-C5-C6 74°; C3-C5-C7-N8 -53°; C5-C7-N8-H27 60°; C3-C5-C9-P10 -176°; hydrogen bond N8-H···N14 2.27 Å, 0.053
5: C1-O2-C3-O4 1°; O2-C3-C5-C6 -81°; C3-C5-C7-N8 179°; C5-C7-N8-H27 52°; C3-C5-C9-P10 60°, 0.087

COC(=O)[C@](C)(OC(N)=O)[C@]1(OC)OCO[C@H]1N(NCN)P(C)C:

1: C1-O2-C3-O4 1°; O2-C3-C5-C6 156°; C3-C5-O7-C8 52°; C5-O7-C8-N9 180°; O7-C8-N9-H31 166°, 0.000
2: C1-O2-C3-O4 5°; O2-C3-C5-C6 -48°; C3-C5-O7-C8 149°; C5-O7-C8-N9 -169°; O7-C8-N9-H31 171°, 0.272
3: C1-O2-C3-O4 3°; O2-C3-C5-C6 152°; C3-C5-O7-C8 52°; C5-O7-C8-N9 -176°; O7-C8-N9-H31 -168°; hydrogen bond N19-H···O14 2.26 Å, 0.305
4: C1-O2-C3-O4 3°; O2-C3-C5-C6 -62°; C3-C5-O7-C8 152°; C5-O7-C8-N9 -174°; O7-C8-N9-H31 165°, 0.333
5: C1-O2-C3-O4 -4°; O2-C3-C5-C6 -9°; C3-C5-O7-C8 51°; C5-O7-C8-N9 178°; O7-C8-N9-H31 166°, 0.368